Bond dissociation enthalpies of NCCNC(=O)C[N+](=O)[O-], calculated (gas phase, 298.15 K, machine-learned potential, ±2 kJ/mol)

bond: radicals formed, bond dissociation enthalpy (kJ/mol)
C-N: [CH2]C(=O)NCCN + O=[N+][O-], 231.6
C-C: [CH2]N + [CH2]NC(=O)C[N+](=O)[O-], 326.6
C-C: NCCN[C]=O + [CH2][N+](=O)[O-], 357.4
C-N: [NH2] (amino radical) + [CH2]CNC(=O)C[N+](=O)[O-], 368.2
C-H: N[CH]CNC(=O)C[N+](=O)[O-] + [H] (hydrogen atom), 383.1
C-H: NC[CH]NC(=O)C[N+](=O)[O-] + [H] (hydrogen atom), 387.9
C-H: NCCNC(=O)[CH][N+](=O)[O-] + [H] (hydrogen atom), 404.8
N-H: [NH]CCNC(=O)C[N+](=O)[O-] + [H] (hydrogen atom), 419.1
C-N: [NH]CCN + O=[C]C[N+](=O)[O-], 421.6
C-N: [CH2]CN + [NH]C(=O)C[N+](=O)[O-], 423.8
N-H: NCC[N]C(=O)C[N+](=O)[O-] + [H] (hydrogen atom), 456.9